Computed positions (Å) and forces (eV/Å, ±0.009), distorted molecules. Atoms in the order of the SMILES, hydrogens last

Clc1ccc(C[C@@H](Cl)c2cccs2)cc1

Energy above the relaxed shape: 0.461 eV

atom	x (Å)	y (Å)	z (Å)	Fx (eV/Å)	Fy (eV/Å)	Fz (eV/Å)
Cl1	-3.688	1.965	-2.309	0.185	-0.126	0.379
C2	-2.720	1.126	-1.102	-1.130	0.735	-0.999
C3	-2.032	0.015	-1.517	0.839	-0.825	-0.250
C4	-1.238	-0.647	-0.633	0.817	-0.990	1.859
C5	-1.188	-0.248	0.740	1.419	-0.931	-0.604
C6	-0.281	-0.944	1.731	0.544	-0.267	-0.688
C7	1.134	-0.313	1.770	-0.629	-0.253	-0.169
Cl8	2.078	-1.066	3.115	-0.181	0.187	-0.267
C9	1.852	-0.390	0.475	0.103	-1.989	0.684
C10	2.099	0.585	-0.387	0.749	1.490	-2.053
C11	2.734	0.152	-1.646	-0.974	-0.032	1.732
C12	2.899	-1.201	-1.658	0.084	0.058	0.347
S13	2.368	-1.929	-0.157	0.136	0.202	-0.655
C14	-1.844	0.861	1.141	-2.797	1.552	-2.636
C15	-2.706	1.559	0.181	1.615	-0.543	1.774
H16	-2.053	-0.350	-2.512	-0.266	0.062	-0.824
H17	-0.638	-1.542	-0.892	-0.552	0.710	-0.147
H18	-0.693	-0.878	2.717	-0.253	0.034	0.573
H19	-0.169	-1.999	1.483	-0.042	-0.076	-0.004
H20	0.998	0.729	1.995	0.180	0.484	0.366
H21	1.832	1.614	-0.170	0.100	-0.092	-0.139
H22	2.993	0.844	-2.420	0.133	0.024	-0.312
H23	3.363	-1.795	-2.441	-0.187	0.059	0.338
H24	-1.902	1.200	2.126	0.285	0.344	1.458
H25	-3.251	2.440	0.452	-0.176	0.183	0.237

C=C(C)[C@@H](O)[C@H](O)CCC#N

Energy above the relaxed shape: 0.380 eV

atom	x (Å)	y (Å)	z (Å)	Fx (eV/Å)	Fy (eV/Å)	Fz (eV/Å)
C1	-0.820	-0.244	2.228	5.932	-1.733	1.612
C2	0.241	0.175	1.536	0.150	-0.065	0.076
C3	1.647	-0.205	1.896	0.002	-0.013	-0.011
C4	0.050	1.079	0.348	-0.016	-0.003	0.043
O5	0.713	2.335	0.532	-0.022	-0.002	0.010
C6	0.645	0.535	-0.945	-0.008	0.020	-0.022
O7	0.378	1.438	-2.004	0.001	-0.029	0.010
C8	0.107	-0.823	-1.353	-0.009	-0.001	0.002
C9	-1.398	-0.807	-1.628	-0.023	0.040	-0.014
C10	-1.859	-2.100	-2.130	-0.017	-0.076	-0.030
N11	-2.200	-3.134	-2.519	0.020	0.066	0.024
H12	-0.714	-0.892	3.086	0.104	-0.031	0.034
H13	-1.703	0.017	1.983	-6.162	1.823	-1.713
H14	2.086	-0.853	1.136	0.004	0.004	0.004
H15	2.278	0.680	1.966	0.011	0.011	0.001
H16	1.673	-0.734	2.847	-0.007	0.014	-0.019
H17	-1.019	1.254	0.194	-0.003	0.008	-0.011
H18	0.294	2.790	1.267	0.012	-0.013	-0.017
H19	1.726	0.449	-0.798	0.004	0.005	0.002
H20	0.630	2.311	-1.688	0.004	0.012	0.006
H21	0.332	-1.554	-0.576	0.003	-0.006	-0.003
H22	0.629	-1.132	-2.258	0.002	-0.003	-0.002
H23	-1.632	-0.038	-2.364	0.008	-0.026	0.022
H24	-1.961	-0.584	-0.722	0.007	-0.002	-0.004